Geometry, computed (isolated molecules, Å, at the energy minimum):

C#C/C=N\OC(=O)CC(=C)C, C8H9NO2

20
C#C/C=N\OC(=O)CC(=C)C
C -1.955 -4.102 0.934
C -1.903 -3.112 1.621
C -1.876 -1.976 2.480
N -1.361 -0.830 2.221
O -0.812 -0.834 0.935
C -0.252 0.382 0.599
O -0.211 1.330 1.317
C 0.267 0.271 -0.815
C 0.979 1.508 -1.280
C 0.473 2.256 -2.261
C 2.277 1.827 -0.603
H -1.992 -4.968 0.320
H -2.324 -2.048 3.461
H -0.585 0.043 -1.457
H 0.927 -0.598 -0.851
H 0.985 3.142 -2.608
H -0.465 2.003 -2.736
H 2.983 1.003 -0.722
H 2.724 2.726 -1.021
H 2.123 1.977 0.465

Rotational constants (GHz): 2.637, 0.491, 0.447

C#C/C=N\OC(=O)CC(C)=O, C7H7NO3

18
C#C/C=N\OC(=O)CC(C)=O
C 0.788 -1.194 4.157
C 0.901 -1.234 2.957
C 1.081 -1.308 1.548
N 0.301 -0.817 0.656
O -0.790 -0.183 1.255
C -1.619 0.441 0.352
O -2.581 0.998 0.784
C -1.246 0.351 -1.102
C 0.029 1.115 -1.418
C 0.698 0.757 -2.715
O 0.451 1.967 -0.673
H 0.672 -1.146 5.211
H 1.946 -1.819 1.152
H -1.141 -0.687 -1.412
H -2.065 0.802 -1.663
H 1.103 -0.252 -2.633
H 1.498 1.459 -2.928
H -0.027 0.751 -3.529

Rotational constants (GHz): 1.823, 0.704, 0.575

C#C/C=N/OC(=O)CC(F)F, C6H5F2NO2

16
C#C/C=N/OC(=O)CC(F)F
C -2.484 -1.304 -3.442
C -2.318 -0.822 -2.349
C -2.200 -0.249 -1.053
N -1.033 -0.076 -0.555
O -1.173 0.503 0.718
C 0.022 0.712 1.359
O -0.014 1.254 2.422
C 1.275 0.255 0.663
C 2.463 0.388 1.580
F 3.596 0.187 0.856
F 2.418 -0.580 2.528
H -2.612 -1.732 -4.405
H -3.092 0.032 -0.505
H 1.186 -0.777 0.334
H 1.429 0.860 -0.230
H 2.536 1.350 2.080

Rotational constants (GHz): 2.142, 0.462, 0.399

C#C/C=N/OC(=O)CC1CC1, C8H9NO2

20
C#C/C=N/OC(=O)CC1CC1
C 0.693 -2.210 4.589
C 0.099 -2.181 3.540
C -0.633 -2.220 2.321
N -0.473 -1.277 1.468
O -1.286 -1.537 0.358
C -1.191 -0.585 -0.640
O -1.866 -0.765 -1.608
C -0.269 0.583 -0.408
C -0.212 1.478 -1.611
C 0.996 2.349 -1.797
C 0.769 1.166 -2.699
H 1.223 -2.220 5.509
H -1.310 -3.045 2.126
H 0.722 0.204 -0.155
H -0.612 1.113 0.482
H -1.161 1.885 -1.927
H 0.853 3.336 -2.208
H 1.783 2.275 -1.060
H 1.403 0.302 -2.561
H 0.471 1.351 -3.719

Rotational constants (GHz): 2.280, 0.478, 0.408

C#C/C=N\OC(=O)CC1CC1, C8H9NO2

20
C#C/C=N\OC(=O)CC1CC1
C 1.111 -2.972 -3.319
C 1.530 -1.848 -3.191
C 2.064 -0.531 -3.095
N 1.733 0.371 -2.246
O 0.743 -0.122 -1.390
C 0.330 0.816 -0.464
O 0.767 1.920 -0.377
C -0.759 0.199 0.374
C -1.152 1.077 1.524
C -0.378 0.987 2.804
C -1.784 0.452 2.733
H 0.734 -3.960 -3.421
H 2.829 -0.222 -3.794
H -1.605 -0.002 -0.288
H -0.411 -0.774 0.726
H -1.500 2.062 1.247
H 0.428 0.269 2.846
H -0.205 1.896 3.357
H -2.561 1.002 3.241
H -1.913 -0.620 2.733

Rotational constants (GHz): 2.622, 0.489, 0.429

C#C/C=N\OC(=O)CCC#N, C7H6N2O2

17
C#C/C=N\OC(=O)CCC#N
C 1.814 2.486 2.648
C 1.319 1.403 2.844
C 0.748 0.132 3.134
N 0.174 -0.658 2.303
O 0.184 -0.081 1.023
C -0.419 -0.875 0.085
O -0.909 -1.943 0.291
C -0.357 -0.168 -1.242
C -1.008 -1.016 -2.329
C -0.956 -0.337 -3.622
N -0.903 0.223 -4.632
H 2.248 3.438 2.463
H 0.781 -0.242 4.148
H -0.852 0.798 -1.146
H 0.686 0.041 -1.478
H -0.504 -1.977 -2.413
H -2.046 -1.224 -2.078

Rotational constants (GHz): 2.376, 0.461, 0.388